Calculated proton affinities (isolated molecules, 298.15 K, from a machine-learned potential, ±0.5 kcal/mol)

O=CCCC[N+](=O)[O-]

ion formed,atom,proton affinity (kcal/mol)
O=[N+]([O-])CCCC=[OH+],O,195.0

NCC1COC([N+](=O)[O-])C1

ion formed,atom,proton affinity (kcal/mol)
[NH3+]CC1COC([N+](=O)[O-])C1,N,221.5

CSCOC(=O)C(O)Br

ion formed,atom,proton affinity (kcal/mol)
CSCOC(=[OH+])C(O)Br,O,195.1
C[SH+]COC(=O)C(O)Br,S,191.8